**Calculated electron affinities of radicals (isolated molecules, 298.15 K, machine-learned potential, ±2 kJ/mol)**

radical: anion, electron affinity (kJ/mol)
COC1CC[C](C(N)=O)CC1: COC1CC[C-](C(N)=O)CC1, 140.1
CC(=O)[C]1COC(=O)C1: CC(=O)[C-]1COC(=O)C1, 212.4
CC(=O)C1[CH]C(=O)OC1: CC(=O)C1[CH-]C(=O)OC1, 217.2
O=C([CH]Cc1ccccc1)OCCl: O=C([CH-]Cc1ccccc1)OCCl, 220.7
[CH2]C(=O)NC(=O)C=CC=C: C=CC=CC(=O)NC([CH2-])=O, 225.1
[CH2]C(=O)OCN(C=O)CCCl: [CH2-]C(=O)OCN(C=O)CCCl, 238.0
[CH2]C(=O)C1COC(=O)C1: [CH2-]C(=O)C1COC(=O)C1, 245.9
COC1CCC(C([NH])=O)CC1: COC1CCC(C([NH-])=O)CC1, 282.9
O=C(O)[N]Cc1cnc(O)nc1: O=C(O)[N-]Cc1cnc(O)nc1, 322.3
[O]c1ncc(CNC(=O)O)cn1: O=C(O)NCc1cnc([O-])nc1, 335.4
C=CC=CC(=O)[N]C(C)=O: C=CC=CC(=O)[N-]C(C)=O, 340.0
[O]C(=O)NCc1cnc(O)nc1: O=C([O-])NCc1cnc(O)nc1, 367.5